## Calculated enthalpies of homolysis (isolated molecules, 298.15 K, ±0.5 kcal/mol)

### C=CCCOC(C)=O

bond: radicals formed | enthalpy of homolysis (kcal/mol)
C-C: allyl radical ([CH2]C=C) + [CH2]OC(C)=O | 74.9
C-H: C=C[CH]COC(C)=O + hydrogen atom ([H]) | 86.7
C-O: [CH2]CC=C + CC([O])=O | 89.3
C-C: C=CCCO[C]=O + methyl radical ([CH3]) | 94.4
C-H: C=CC[CH]OC(C)=O + hydrogen atom ([H]) | 98.3
C-H: [CH2]C(=O)OCCC=C + hydrogen atom ([H]) | 98.6
C-O: C=CCC[O] + acetyl radical (C[C]=O) | 100.0
C-C: vinyl radical ([CH]=C) + [CH2]COC(C)=O | 101.3
C-H: C=[C]CCOC(C)=O + hydrogen atom ([H]) | 108.2
C-H: [CH]=CCCOC(C)=O + hydrogen atom ([H]) | 111.3

### O=[N+]([O-])C1CC(Cc2ccccc2)CO1

C-N: O=[N+][O-] + [CH]1CC(Cc2ccccc2)CO1 | 60.1
C-C: O=[N+]([O-])C1C[CH]CO1 + benzyl radical ([CH2]c1ccccc1) | 76.6
C-H: O=[N+]([O-])C1CC([CH]c2ccccc2)CO1 + hydrogen atom ([H]) | 88.5
C-H: O=[N+]([O-])[C]1CC(Cc2ccccc2)CO1 + hydrogen atom ([H]) | 91.5
C-H: O=[N+]([O-])C1C[C](Cc2ccccc2)CO1 + hydrogen atom ([H]) | 96.7
C-H: O=[N+]([O-])C1CC(Cc2ccccc2)[CH]O1 + hydrogen atom ([H]) | 96.7
C-H: O=[N+]([O-])C1[CH]C(Cc2ccccc2)CO1 + hydrogen atom ([H]) | 99.0
C-C: [CH2]C1COC([N+](=O)[O-])C1 + phenyl radical ([c]1ccccc1) | 103.2
C-H: O=[N+]([O-])C1CC(Cc2[c]cccc2)CO1 + hydrogen atom ([H]) | 112.5
C-H: O=[N+]([O-])C1CC(Cc2c[c]ccc2)CO1 + hydrogen atom ([H]) | 112.7
C-H: O=[N+]([O-])C1CC(Cc2cc[c]cc2)CO1 + hydrogen atom ([H]) | 113.1

### NCC(=O)C=CCC(=O)O

C-C: [CH2]C=CC(=O)CN + O=[C]O | 74.4
C-H: N[CH]C(=O)C=CCC(=O)O + hydrogen atom ([H]) | 76.2
C-C: [CH2]N + O=[C]C=CCC(=O)O | 77.1
C-N: amino radical ([NH2]) + [CH2]C(=O)C=CCC(=O)O | 80.4
C-H: NCC(=O)C=C[CH]C(=O)O + hydrogen atom ([H]) | 80.5
C-C: NC[C]=O + [CH]=CCC(=O)O | 96.0
C-C: [CH]=CC(=O)CN + [CH2]C(=O)O | 96.4
N-H: [NH]CC(=O)C=CCC(=O)O + hydrogen atom ([H]) | 100.2
C-H: NCC(=O)C=[C]CC(=O)O + hydrogen atom ([H]) | 107.7
C-O: NCC(=O)C=CC[C]=O + hydroxyl radical ([OH]) | 109.6
C-H: NCC(=O)[C]=CCC(=O)O + hydrogen atom ([H]) | 110.0
O-H: NCC(=O)C=CCC([O])=O + hydrogen atom ([H]) | 110.5

### Nc1ccc2cc(Cl)oc2c1

N-H: [NH]c1ccc2cc(Cl)oc2c1 + hydrogen atom ([H]) | 88.9
C-Cl: Nc1ccc2c[c]oc2c1 + chlorine atom ([Cl]) | 101.5
C-N: amino radical ([NH2]) + Clc1cc2cc[c]cc2o1 | 103.9
C-H: Nc1c[c]c2cc(Cl)oc2c1 + hydrogen atom ([H]) | 113.5
C-H: Nc1[c]cc2cc(Cl)oc2c1 + hydrogen atom ([H]) | 113.8
C-H: Nc1[c]c2oc(Cl)cc2cc1 + hydrogen atom ([H]) | 116.0
C-H: Nc1ccc2[c]c(Cl)oc2c1 + hydrogen atom ([H]) | 121.2

### NC(=O)c1ccc2cc[nH]c2c1

N-H: NC(=O)c1ccc2c(c1)[N]C=C2 + hydrogen atom ([H]) | 93.6
C-N: amino radical ([NH2]) + O=[C]c1ccc2cc[nH]c2c1 | 97.4
C-C: N[C]=O + [c]1ccc2cc[nH]c2c1 | 102.0
N-H: [NH]C(=O)c1ccc2cc[nH]c2c1 + hydrogen atom ([H]) | 110.0
C-H: NC(=O)c1[c]cc2cc[nH]c2c1 + hydrogen atom ([H]) | 111.1
C-H: NC(=O)c1[c]c2[nH]ccc2cc1 + hydrogen atom ([H]) | 112.6
C-H: NC(=O)c1c[c]c2cc[nH]c2c1 + hydrogen atom ([H]) | 113.2
C-H: NC(=O)c1ccc2c[c][nH]c2c1 + hydrogen atom ([H]) | 119.2
C-H: NC(=O)c1ccc2[c]c[nH]c2c1 + hydrogen atom ([H]) | 120.0

### COC(=O)C1COC(C(N)=O)C1

C-C: COC(=O)C1C[CH]OC1 + N[C]=O | 85.1
C-H: COC(=O)C1CO[C](C(N)=O)C1 + hydrogen atom ([H]) | 87.0
C-O: methyl radical ([CH3]) + NC(=O)C1CC(C([O])=O)CO1 | 88.7
C-H: COC(=O)[C]1COC(C(N)=O)C1 + hydrogen atom ([H]) | 91.7
C-C: CO[C]=O + NC(=O)C1C[CH]CO1 | 91.8
C-H: COC(=O)C1[CH]OC(C(N)=O)C1 + hydrogen atom ([H]) | 94.7
C-H: COC(=O)C1[CH]C(C(N)=O)OC1 + hydrogen atom ([H]) | 98.8
C-H: [CH2]OC(=O)C1COC(C(N)=O)C1 + hydrogen atom ([H]) | 100.1
C-O: methoxy radical (C[O]) + NC(=O)C1CC([C]=O)CO1 | 101.5
C-N: COC(=O)C1COC([C]=O)C1 + amino radical ([NH2]) | 102.0
N-H: COC(=O)C1COC(C([NH])=O)C1 + hydrogen atom ([H]) | 114.8